# Vibrations, calculated (isolated molecules, harmonic)

## FC/C=C/Cc1ccc(F)cc1, C10H10F2

Harmonic vibrations (cm^-1): 32, 52, 56, 162, 177, 185, 222, 310, 335, 421, 421, 424, 497, 572, 645, 683, 724, 724, 771, 831, 846, 860, 932, 953, 958, 976, 1004, 1032, 1036, 1049, 1110, 1129, 1176, 1203, 1234, 1264, 1276, 1281, 1319, 1331, 1340, 1375, 1424, 1448, 1486, 1511, 1554, 1644, 1660, 1733, 3028, 3042, 3063, 3084, 3158, 3172, 3180, 3180, 3215, 3215
Zero-point energy: 109.7 kcal/mol
Entropy at 298.15 K (vibrations below 60 cm^-1 counted as 60): 438.5 J/(mol K)
Rotational constants (GHz): 2.120, 0.388, 0.372

## FC/C=C/Cc1ccccc1, C10H11F

Harmonic vibrations (cm^-1): 30, 48, 76, 121, 185, 225, 304, 335, 410, 431, 491, 509, 629, 650, 712, 767, 772, 824, 860, 931, 942, 961, 987, 1003, 1006, 1019, 1030, 1047, 1056, 1100, 1148, 1172, 1199, 1206, 1234, 1256, 1311, 1334, 1336, 1363, 1373, 1416, 1481, 1489, 1516, 1535, 1634, 1656, 1724, 3028, 3054, 3064, 3108, 3135, 3171, 3172, 3173, 3187, 3196, 3208
Zero-point energy: 114.9 kcal/mol
Entropy at 298.15 K (vibrations below 60 cm^-1 counted as 60): 422.4 J/(mol K)
Rotational constants (GHz): 1.948, 0.557, 0.515